Acidities, computed (gas phase, 298.15 K, from a machine-learned potential, ±0.6 kcal/mol)

**CC(C)(C)CCc1cccc(CO)c1**

ion formed: atom; deprotonation enthalpy (kcal/mol)
CC(C)(C)CCc1cccc(C[O-])c1: O; 369.0

**CC(C)(C)CCc1cccc(S(C)(=O)=O)c1**

[CH2-]S(=O)(=O)c1cccc(CCC(C)(C)C)c1: C; 363.9